**Heats of reaction, calculated (isolated molecules, 298.15 K, ±3 kJ/mol)**

| reaction | type | reaction enthalpy (kJ/mol) | ΔG (kJ/mol) |
| --- | --- | --- | --- |
| COC1(O)CCC(C(=O)O)CC1N(C)C → CN(C)C1CC(C(=O)O)CCC1=O + methanol, CO | reverse of the addition of methanol to the carbonyl group | 42.2 | -16.6 |
| CN(C)C1CC(C(=O)O)CCC1(O)O → CN(C)C1CC(C(=O)O)CCC1=O + water, O | reverse of the hydration of the carbonyl group | 34.5 | -16.5 |
| CC1CCC(=O)C(N(C)C)C1 + fluoroform, FC(F)F → CN(C)C1CC(C(F)(F)F)CCC1=O + methane, C | reverse of the exchange of groups with methane | -31.3 | -24.4 |
| CN(C)C1CC(C(F)(F)F)CCC1(O)C#N → CN(C)C1CC(C(F)(F)F)CCC1=O + hydrogen cyanide, C#N | reverse of the addition of hydrogen cyanide to the carbonyl group | 68.9 | 18.6 |
| CN(C)C1CC(CN)CC(Cl)C1=O + hydrogen chloride, Cl → CN(C)C1CC(CN)CCC1=O + chlorine, ClCl | reverse of the chlorination of a saturated carbon | 112.6 | 110.8 |
| CN(C)C1CC(CN)CCC1(O)C#N → CN(C)C1CC(CN)CCC1=O + hydrogen cyanide, C#N | reverse of the addition of hydrogen cyanide to the carbonyl group | 59.8 | 9.7 |